Calculated proton affinities (isolated molecules, 298.15 K, ±2 kJ/mol)

CC(O)C(O)CN:

ion formed: atom; proton affinity (kJ/mol)
- CC(O)C(O)C[NH3+]: N; 954

O=C(CBr)Cc1ccccc1:

- [OH+]=C(CBr)Cc1ccccc1: O; 832

CC(C)c1cccc2ccc(S(C)(=O)=O)cc12:

- CC(C)c1cccc2ccc(S(C)(=O)=[OH+])cc12: O; 847

CC(=O)Oc1oc(Cl)cc1C(=O)O:

- CC(=O)Oc1oc(Cl)cc1C(O)=[OH+]: O; 851
- CC(=[OH+])Oc1oc(Cl)cc1C(=O)O: O; 795

C#CCC(=CCCO)C1CC1:

- C#CCC(=CCC[OH2+])C1CC1: O; 856

CC#CCN=C(CS)OC:

- CC#CC[NH+]=C(CS)OC: N; 952
- CC#CCN=C(CS)[OH+]C: O; 807
- CC#CCN=C(C[SH2+])OC: S; 802